Calculated bond dissociation enthalpies (gas phase, 298.15 K, some bonds left out, ±2 kJ/mol)

**O=C(C=C(O)[SiH3])Cc1ccc(F)cc1**

bond	radicals formed	bond dissociation enthalpy (kJ/mol)
C-F	O=C(C=C(O)[SiH3])Cc1cc[c]cc1 + [F] (fluorine atom)	529
C-H	O=C(C=C(O)[SiH3])Cc1c[c]c(F)cc1 + [H] (hydrogen atom)	482
C-H	O=C([C]=C(O)[SiH3])Cc1ccc(F)cc1 + [H] (hydrogen atom)	481
C-H	O=C(C=C(O)[SiH3])Cc1[c]cc(F)cc1 + [H] (hydrogen atom)	473
C-O	O=C(C=[C][SiH3])Cc1ccc(F)cc1 + [OH] (hydroxyl radical)	463
C-C	O=[C]Cc1ccc(F)cc1 + [CH]=C(O)[SiH3]	438
C-C	[CH2]C(=O)C=C(O)[SiH3] + Fc1cc[c]cc1	406
O-H	[O]C([SiH3])=CC(=O)Cc1ccc(F)cc1 + [H] (hydrogen atom)	399
Si-H	O=C(C=C(O)[SiH2])Cc1ccc(F)cc1 + [H] (hydrogen atom)	378
C-H	O=C([CH]c1ccc(F)cc1)C=C(O)[SiH3] + [H] (hydrogen atom)	345
C-C	O=[C]C=C(O)[SiH3] + [CH2]c1ccc(F)cc1	315

**O=[N+]([O-])c1ccc(C=CC[SiH3])cc1**

bond	radicals formed	bond dissociation enthalpy (kJ/mol)
C-C	O=[N+]([O-])c1cc[c]cc1 + [CH]=CC[SiH3]	494
C-H	O=[N+]([O-])c1[c]cc(C=CC[SiH3])cc1 + [H] (hydrogen atom)	483
C-H	O=[N+]([O-])c1c[c]c(C=CC[SiH3])cc1 + [H] (hydrogen atom)	471
C-H	O=[N+]([O-])c1ccc(C=[C]C[SiH3])cc1 + [H] (hydrogen atom)	450
C-H	O=[N+]([O-])c1ccc([C]=CC[SiH3])cc1 + [H] (hydrogen atom)	432
C-C	[CH]=Cc1ccc([N+](=O)[O-])cc1 + [CH2][SiH3]	417
Si-H	O=[N+]([O-])c1ccc(C=CC[SiH2])cc1 + [H] (hydrogen atom)	385
C-H	O=[N+]([O-])c1ccc(C=C[CH][SiH3])cc1 + [H] (hydrogen atom)	338
C-N	O=[N+][O-] + [SiH3]CC=Cc1cc[c]cc1	312
C-Si	[CH2]C=Cc1ccc([N+](=O)[O-])cc1 + [SiH3]	283

**CN(CBr)C(=O)CCC(=O)O**

bond	radicals formed	bond dissociation enthalpy (kJ/mol)
O-H	CN(CBr)C(=O)CCC([O])=O + [H] (hydrogen atom)	462
C-O	CN(CBr)C(=O)CC[C]=O + [OH] (hydroxyl radical)	462
C-H	CN([CH]Br)C(=O)CCC(=O)O + [H] (hydrogen atom)	406
C-H	CN(CBr)C(=O)[CH]CC(=O)O + [H] (hydrogen atom)	402
C-H	[CH2]N(CBr)C(=O)CCC(=O)O + [H] (hydrogen atom)	401
C-H	CN(CBr)C(=O)C[CH]C(=O)O + [H] (hydrogen atom)	401
C-C	[CH2]CC(=O)N(C)CBr + O=[C]O	396
C-N	C[N]CBr + O=[C]CCC(=O)O	393
C-N	[CH3] (methyl radical) + O=C(O)CCC(=O)[N]CBr	390
C-N	C[N]C(=O)CCC(=O)O + [CH2]Br	381
C-C	CN([C]=O)CBr + [CH2]CC(=O)O	372
C-C	[CH2]C(=O)N(C)CBr + [CH2]C(=O)O	354
C-Br	[CH2]N(C)C(=O)CCC(=O)O + [Br] (bromine atom)	272

**N#CC1CC(F)CCS1**

bond	radicals formed	bond dissociation enthalpy (kJ/mol)
C-F	N#CC1C[CH]CCS1 + [F] (fluorine atom)	477
C-C	[C]#N + FC1C[CH]SCC1	464
C-H	N#CC1[CH]C(F)CCS1 + [H] (hydrogen atom)	422
C-H	N#CC1CC(F)[CH]CS1 + [H] (hydrogen atom)	418
C-H	N#CC1C[C](F)CCS1 + [H] (hydrogen atom)	413
C-H	N#CC1CC(F)C[CH]S1 + [H] (hydrogen atom)	399
C-H	N#C[C]1CC(F)CCS1 + [H] (hydrogen atom)	359